**Computed reaction enthalpies from bond strengths (gas phase, 298.15 K, bond dissociation enthalpies in kJ/mol, from a machine-learned potential, ±2 kJ/mol)**

CCC1COC(=O)C1N + hydrogen fluoride (F) → NC1C(=O)OCC1CF + methane (C)
Broken: C-C in CCC1COC(=O)C1N 376.8, F-H in hydrogen fluoride (F) 570.3
Formed: C-F in NC1C(=O)OCC1CF 471.6, C-H in methane (C) 438.0
ΔH = 947.1 - 909.6 = 37.5 kJ/mol

CN(C)C1CCOC1=O + hydrogen sulfide (S) → CN(C)C1CC(S)OC1=O + hydrogen ([H][H])
Broken: C-H in CN(C)C1CCOC1=O 406.1, S-H in hydrogen sulfide (S) 380.5
Formed: C-S in CN(C)C1CC(S)OC1=O 303.1, H-H in hydrogen ([H][H]) 435.4
ΔH = 786.6 - 738.5 = 48.1 kJ/mol

CS(=O)C1COC(=O)C1 + chloromethane (CCl) → methane (C) + CS(=O)C1COC(=O)C1Cl
Broken: H-C in CS(=O)C1COC(=O)C1 390.3, C-Cl in chloromethane (CCl) 349.7
Formed: H-C in methane (C) 438.0, C-Cl in CS(=O)C1COC(=O)C1Cl 305.0
ΔH = 740.0 - 743.0 = -3.0 kJ/mol

N#CC1CCOC1=O + chloromethane (CCl) → CC1CC(C#N)C(=O)O1 + hydrogen chloride (Cl)
Broken: C-H in N#CC1CCOC1=O 408.8, C-Cl in chloromethane (CCl) 349.7
Formed: C-C in CC1CC(C#N)C(=O)O1 380.8, H-Cl in hydrogen chloride (Cl) 431.1
ΔH = 758.5 - 811.9 = -53.4 kJ/mol

NC(=O)C1COC(=O)C1 + chloromethane (CCl) → CC(=O)C1COC(=O)C1 + NCl
Broken: C-N in NC(=O)C1COC(=O)C1 421.1, C-Cl in chloromethane (CCl) 349.7
Formed: C-C in CC(=O)C1COC(=O)C1 358.8, N-Cl in NCl 256.4
ΔH = 770.8 - 615.2 = 155.6 kJ/mol